Conformers, calculated (gas phase, atoms numbered as in the SMILES, hydrogens last, ±0.1 kcal/mol):

COC(=O)CNCC(N)=O

conformer	shape	relative energy (kcal/mol)
1	C1-O2-C3-O4 0°; O2-C3-C5-N6 167°; C3-C5-N6-C7 -71°; C5-N6-C7-C8 -83°; N6-C7-C8-N9 -20°	0.00
2	C1-O2-C3-O4 1°; O2-C3-C5-N6 -161°; C3-C5-N6-C7 -162°; C5-N6-C7-C8 -82°; N6-C7-C8-N9 -20°	0.60
3	C1-O2-C3-O4 1°; O2-C3-C5-N6 -165°; C3-C5-N6-C7 69°; C5-N6-C7-C8 166°; N6-C7-C8-N9 -15°	0.69
4	C1-O2-C3-O4 -1°; O2-C3-C5-N6 163°; C3-C5-N6-C7 162°; C5-N6-C7-C8 169°; N6-C7-C8-N9 -17°	1.24

COC(=O)CNCC=O

conformer	shape	relative energy (kcal/mol)
1	C1-O2-C3-O4 -1°; O2-C3-C5-N6 172°; C3-C5-N6-C7 -66°; C5-N6-C7-C8 161°; N6-C7-C8-O9 -11°	0.00
2	C1-O2-C3-O4 1°; O2-C3-C5-N6 -167°; C3-C5-N6-C7 72°; C5-N6-C7-C8 79°; N6-C7-C8-O9 -143°	0.60
3	C1-O2-C3-O4 -1°; O2-C3-C5-N6 162°; C3-C5-N6-C7 166°; C5-N6-C7-C8 -68°; N6-C7-C8-O9 -5°	0.75
4	C1-O2-C3-O4 0°; O2-C3-C5-N6 -169°; C3-C5-N6-C7 83°; C5-N6-C7-C8 -58°; N6-C7-C8-O9 106°	1.37
5	C1-O2-C3-O4 1°; O2-C3-C5-N6 -159°; C3-C5-N6-C7 -164°; C5-N6-C7-C8 160°; N6-C7-C8-O9 -12°	1.43

COC(=O)CNCCl

conformer	shape	relative energy (kcal/mol)
1	C1-O2-C3-O4 -1°; O2-C3-C5-N6 164°; C3-C5-N6-C7 165°; C5-N6-C7-Cl8 -62°	0.00
2	C1-O2-C3-O4 -1°; O2-C3-C5-N6 -159°; C3-C5-N6-C7 96°; C5-N6-C7-Cl8 -58°	0.69
3	C1-O2-C3-O4 1°; O2-C3-C5-N6 -171°; C3-C5-N6-C7 -72°; C5-N6-C7-Cl8 -61°	1.24
4	C1-O2-C3-O4 -5°; O2-C3-C5-N6 -38°; C3-C5-N6-C7 -81°; C5-N6-C7-Cl8 62°	1.55
5	C1-O2-C3-O4 -1°; O2-C3-C5-N6 172°; C3-C5-N6-C7 -70°; C5-N6-C7-Cl8 -80°	3.82

COC(=O)CNCNC(C)=O

conformer	shape	relative energy (kcal/mol)
1	C1-O2-C3-O4 0°; O2-C3-C5-N6 172°; C3-C5-N6-C7 -84°; C5-N6-C7-N8 54°; N6-C7-N8-C9 -95°	0.00
2	C1-O2-C3-O4 -1°; O2-C3-C5-N6 170°; C3-C5-N6-C7 -85°; C5-N6-C7-N8 53°; N6-C7-N8-C9 -96°	0.05
3	C1-O2-C3-O4 -3°; O2-C3-C5-N6 -167°; C3-C5-N6-C7 65°; C5-N6-C7-N8 73°; N6-C7-N8-C9 -99°	1.01
4	C1-O2-C3-O4 1°; O2-C3-C5-N6 34°; C3-C5-N6-C7 63°; C5-N6-C7-N8 173°; N6-C7-N8-C9 78°	3.40
5	C1-O2-C3-O4 1°; O2-C3-C5-N6 -166°; C3-C5-N6-C7 71°; C5-N6-C7-N8 171°; N6-C7-N8-C9 141°	3.44

COC(=O)CNCc1ccccc1

conformer	shape	relative energy (kcal/mol)
1	C1-O2-C3-O4 -1°; O2-C3-C5-N6 165°; C3-C5-N6-C7 -69°; C5-N6-C7-C8 -69°; N6-C7-C8-C9 -49°	0.00
2	C1-O2-C3-O4 -1°; O2-C3-C5-N6 167°; C3-C5-N6-C7 -69°; C5-N6-C7-C8 172°; N6-C7-C8-C9 78°	0.54
3	C1-O2-C3-O4 -2°; O2-C3-C5-N6 -153°; C3-C5-N6-C7 82°; C5-N6-C7-C8 -56°; N6-C7-C8-C9 -82°	0.73
4	C1-O2-C3-O4 1°; O2-C3-C5-N6 -162°; C3-C5-N6-C7 -160°; C5-N6-C7-C8 -71°; N6-C7-C8-C9 -44°	0.84
5	C1-O2-C3-O4 -1°; O2-C3-C5-N6 -39°; C3-C5-N6-C7 -61°; C5-N6-C7-C8 -69°; N6-C7-C8-C9 120°	1.46

COCNCN

conformer	shape	relative energy (kcal/mol)
1	C1-O2-C3-N4 -72°; O2-C3-N4-C5 -61°; C3-N4-C5-N6 72°; N4-C5-N6-H15 -53°	0.00
2	C1-O2-C3-N4 178°; O2-C3-N4-C5 -59°; C3-N4-C5-N6 84°; N4-C5-N6-H15 174°	0.11
3	C1-O2-C3-N4 179°; O2-C3-N4-C5 -62°; C3-N4-C5-N6 -171°; N4-C5-N6-H15 -72°	0.61
4	C1-O2-C3-N4 178°; O2-C3-N4-C5 -60°; C3-N4-C5-N6 -73°; N4-C5-N6-H15 -46°	0.75
5	C1-O2-C3-N4 67°; O2-C3-N4-C5 78°; C3-N4-C5-N6 -84°; N4-C5-N6-H15 -57°	1.39